Conformers, computed (isolated molecules, atoms numbered as in the SMILES, hydrogens last, ±0.1 kcal/mol)

**CC(=O)NCN(C)N=O**

conformer: shape | relative energy (kcal/mol)
1: C1-C2-N4-C5 175°; C2-N4-C5-N6 -77°; N4-C5-N6-C7 107°; C5-N6-N8-O9 1° | 0.00
2: C1-C2-N4-C5 171°; C2-N4-C5-N6 -75°; N4-C5-N6-C7 109°; C5-N6-N8-O9 1° | 0.10
3: C1-C2-N4-C5 177°; C2-N4-C5-N6 -92°; N4-C5-N6-C7 72°; C5-N6-N8-O9 174° | 0.74
4: C1-C2-N4-C5 178°; C2-N4-C5-N6 94°; N4-C5-N6-C7 -72°; C5-N6-N8-O9 -174° | 0.74
5: C1-C2-N4-C5 179°; C2-N4-C5-N6 -94°; N4-C5-N6-C7 70°; C5-N6-N8-O9 173° | 0.87

**CCN(C)N=O**

1: C1-C2-N3-C4 67°; C2-N3-N5-O6 176° | 0.00
2: C1-C2-N3-C4 91°; C2-N3-N5-O6 -2° | 0.28
3: C1-C2-N3-C4 -72°; C2-N3-N5-O6 178° | 0.79
4: C1-C2-N3-C4 -179°; C2-N3-N5-O6 -180° | 1.62